Conformers (calculated, gas phase, atoms numbered as in the SMILES, hydrogens last, machine-learned potential, ±0.4 kJ/mol)

**O=C(CCO)[C@H](O)[C@@H]1CO1**

conformer	shape	relative energy (kJ/mol)
1	O1-C2-C3-C4 -13°; C2-C3-C4-O5 67°; C3-C4-O5-H15 -65°; O1-C2-C6-O7 -3°; C2-C6-O7-H17 0°; hydrogen bond O5-H···O1 2.18 Å; hydrogen bond O7-H···O1 1.98 Å	0.00
2	O1-C2-C3-C4 9°; C2-C3-C4-O5 60°; C3-C4-O5-H15 -74°; O1-C2-C6-O7 13°; C2-C6-O7-H17 -13°; hydrogen bond O5-H···O1 2.26 Å; hydrogen bond O7-H···O1 2.00 Å	1.49
3	O1-C2-C3-C4 -2°; C2-C3-C4-O5 63°; C3-C4-O5-H15 -68°; O1-C2-C6-O7 -176°; C2-C6-O7-H17 -89°; hydrogen bond O5-H···O1 2.19 Å; hydrogen bond O7-H···O10 2.11 Å	2.04
4	O1-C2-C3-C4 15°; C2-C3-C4-O5 -65°; C3-C4-O5-H15 64°; O1-C2-C6-O7 25°; C2-C6-O7-H17 -26°; hydrogen bond O5-H···O1 2.16 Å; hydrogen bond O7-H···O1 2.11 Å	2.84
5	O1-C2-C3-C4 -109°; C2-C3-C4-O5 -70°; C3-C4-O5-H15 178°; O1-C2-C6-O7 -7°; C2-C6-O7-H17 3°; hydrogen bond O7-H···O1 1.96 Å	8.11

**O=C(CCO)[C@H](O)CCO**

conformer	shape	relative energy (kJ/mol)
1	O1-C2-C3-C4 -83°; C2-C3-C4-O5 -57°; C3-C4-O5-H15 89°; O1-C2-C6-O7 160°; C2-C6-O7-H17 -41°; hydrogen bond O5-H···O10 1.84 Å; hydrogen bond O7-H···O5 1.88 Å	0.00
2	O1-C2-C3-C4 -14°; C2-C3-C4-O5 66°; C3-C4-O5-H15 -65°; O1-C2-C6-O7 -1°; C2-C6-O7-H17 3°; hydrogen bond O5-H···O1 2.15 Å; hydrogen bond O7-H···O1 1.99 Å	9.43
3	O1-C2-C3-C4 -4°; C2-C3-C4-O5 -62°; C3-C4-O5-H15 71°; O1-C2-C6-O7 -3°; C2-C6-O7-H17 6°; hydrogen bond O5-H···O1 2.24 Å; hydrogen bond O7-H···O1 2.00 Å	15.93
4	O1-C2-C3-C4 -57°; C2-C3-C4-O5 -65°; C3-C4-O5-H15 170°; O1-C2-C6-O7 4°; C2-C6-O7-H17 0°; hydrogen bond O7-H···O1 1.99 Å	17.58
5	O1-C2-C3-C4 -133°; C2-C3-C4-O5 56°; C3-C4-O5-H15 179°; O1-C2-C6-O7 0°; C2-C6-O7-H17 3°; hydrogen bond O7-H···O1 1.95 Å	18.52

**O=C(CCO)[C@H](O)Oc1ccccc1**

conformer	shape	relative energy (kJ/mol)
1	O1-C2-C3-C4 77°; C2-C3-C4-O5 69°; C3-C4-O5-H19 -171°; O1-C2-C6-O7 -100°; C2-C6-O7-H21 -40°; hydrogen bond O7-H···O5 1.87 Å	0.00
2	O1-C2-C3-C4 146°; C2-C3-C4-O5 71°; C3-C4-O5-H19 -148°; O1-C2-C6-O7 16°; C2-C6-O7-H21 -24°; hydrogen bond O7-H···O1 2.06 Å	0.13
3	O1-C2-C3-C4 57°; C2-C3-C4-O5 -177°; C3-C4-O5-H19 -179°; O1-C2-C6-O7 7°; C2-C6-O7-H21 -17°; hydrogen bond O7-H···O1 2.04 Å	3.55
4	O1-C2-C3-C4 -10°; C2-C3-C4-O5 65°; C3-C4-O5-H19 -66°; O1-C2-C6-O7 -121°; C2-C6-O7-H21 -67°; hydrogen bond O5-H···O1 2.17 Å	6.30
5	O1-C2-C3-C4 -136°; C2-C3-C4-O5 177°; C3-C4-O5-H19 70°; O1-C2-C6-O7 -1°; C2-C6-O7-H21 -11°; hydrogen bond O7-H···O1 2.01 Å	7.08

**O=C(CCc1ccccc1)[C@H](O)CF**

conformer	shape	relative energy (kJ/mol)
1	O1-C2-C3-C4 49°; C2-C3-C4-C5 61°; C3-C4-C5-C6 -99°; O1-C2-C11-O12 2°; C2-C11-O12-H25 -1°; hydrogen bond O12-H···O1 1.96 Å	0.00
2	O1-C2-C3-C4 -25°; C2-C3-C4-C5 -70°; C3-C4-C5-C6 -79°; O1-C2-C11-O12 2°; C2-C11-O12-H25 0°; hydrogen bond O12-H···O1 1.97 Å	3.89
3	O1-C2-C3-C4 -9°; C2-C3-C4-C5 179°; C3-C4-C5-C6 89°; O1-C2-C11-O12 1°; C2-C11-O12-H25 0°; hydrogen bond O12-H···O1 1.96 Å	5.87

**O=C(CCl)[C@H](O)CCl**

conformer	shape	relative energy (kJ/mol)
1	O1-C2-C3-Cl4 -140°; O1-C2-C5-O6 -1°; C2-C5-O6-H12 -4°; C2-C5-C7-Cl8 52°; hydrogen bond O6-H···O1 2.01 Å	0.00
2	O1-C2-C3-Cl4 -126°; O1-C2-C5-O6 14°; C2-C5-O6-H12 -13°; C2-C5-C7-Cl8 -74°; hydrogen bond O6-H···O1 1.99 Å	6.94
3	O1-C2-C3-Cl4 118°; O1-C2-C5-O6 141°; C2-C5-O6-H12 -179°; C2-C5-C7-Cl8 -180°	7.41
4	O1-C2-C3-Cl4 -106°; O1-C2-C5-O6 174°; C2-C5-O6-H12 -73°; C2-C5-C7-Cl8 71°	7.80
5	O1-C2-C3-Cl4 -105°; O1-C2-C5-O6 -164°; C2-C5-O6-H12 -172°; C2-C5-C7-Cl8 -177°	8.19

**O=C(CCl)[C@H](O)c1ccc(F)cc1**

conformer	shape	relative energy (kJ/mol)
1	O1-C2-C3-Cl4 -128°; O1-C2-C5-O6 3°; C2-C5-O6-H17 2°; C2-C5-C7-C8 -99°; hydrogen bond O6-H···O1 1.98 Å	0.00
2	O1-C2-C3-Cl4 -13°; O1-C2-C5-O6 -6°; C2-C5-O6-H17 9°; C2-C5-C7-C8 76°; hydrogen bond O6-H···O1 1.99 Å	5.16
3	O1-C2-C3-Cl4 82°; O1-C2-C5-O6 -2°; C2-C5-O6-H17 5°; C2-C5-C7-C8 -100°; hydrogen bond O6-H···O1 2.00 Å	8.43